Electron affinities of radicals, calculated (gas phase, 298.15 K, machine-learned potential, ±2 kJ/mol)

radical	anion	electron affinity (kJ/mol)
CN(C)c1ccncc1C[NH]	CN(C)c1ccncc1C[NH-]	126.3
O=C([CH]c1ccc(Cl)cc1)OP(=O)(O)O	O=C([CH-]c1ccc(Cl)cc1)OP(=O)(O)O	306.1
[O]P(=O)(O)OC(=O)Cc1ccc(Cl)cc1	O=C(Cc1ccc(Cl)cc1)OP(=O)([O-])O	480.1
O=C([N]C(O)C1CC1)c1ccccc1	O=C([N-]C(O)C1CC1)c1ccccc1	324.2
[O]C(NC(=O)c1ccccc1)C1CC1	O=C(NC([O-])C1CC1)c1ccccc1	270.5
[C]#CC(C)CCC(N)=O	[C-]#CC(C)CCC(N)=O	337.0
C#CC(C)C[CH]C(N)=O	C#CC(C)C[CH-]C(N)=O	161.3
C#CC(C)CCC([NH])=O	C#CC(C)CCC([NH-])=O	283.8